**Calculated bond lengths and angles (isolated molecules, atoms numbered as in the SMILES, hydrogens last)**

N#C[C@@H](Br)CC[C@@H]1CO1

bond: length (Å)
N1#C2: 1.157
C2-C3: 1.457
C3-Br4: 1.954
C3-C5: 1.527
C5-C6: 1.524
C6-C7: 1.500
C7-C8: 1.460
C8-O9: 1.431
O9-C7: 1.436

angle: value (degrees)
N1-C2-C3: 177.4
C2-C3-Br4: 108.1
C2-C3-C5: 111.2
Br4-C3-C5: 111.1
C3-C5-C6: 113.4
C5-C6-C7: 112.5
C6-C7-C8: 121.9
C6-C7-O9: 116.0
C8-C7-O9: 59.2
C7-C8-O9: 59.5
C8-O9-C7: 61.3

N#C[C@@H](Br)CC[N+](=O)[O-]

bond: length (Å)
N1#C2: 1.156
C2-C3: 1.458
C3-Br4: 1.947
C3-C5: 1.527
C5-C6: 1.522
C6-N7: 1.493
N7=O8: 1.219
N7-O9: 1.224

angle: value (degrees)
N1-C2-C3: 176.5
C2-C3-Br4: 109.0
C2-C3-C5: 111.4
Br4-C3-C5: 109.2
C3-C5-C6: 114.1
C5-C6-N7: 110.4
C6-N7-O8: 117.9
C6-N7-O9: 116.7
O8-N7-O9: 125.4

N#CC[C@@H](Br)CCC1CC1

bond: length (Å)
N1#C2: 1.156
C2-C3: 1.465
C3-C4: 1.527
C4-Br5: 1.956
C4-C6: 1.516
C6-C7: 1.525
C7-C8: 1.506
C8-C9: 1.506
C9-C10: 1.504
C10-C8: 1.500

angle: value (degrees)
N1-C2-C3: 178.4
C2-C3-C4: 110.6
C3-C4-Br5: 106.8
C3-C4-C6: 113.0
Br5-C4-C6: 110.5
C4-C6-C7: 114.7
C6-C7-C8: 113.3
C7-C8-C9: 120.0
C7-C8-C10: 119.3
C9-C8-C10: 60.0
C8-C9-C10: 59.8
C9-C10-C8: 60.2

N#CC[C@@H](Br)CCC1CCC1

bond: length (Å)
N1#C2: 1.156
C2-C3: 1.465
C3-C4: 1.527
C4-Br5: 1.955
C4-C6: 1.516
C6-C7: 1.525
C7-C8: 1.514
C8-C9: 1.548
C9-C10: 1.544
C10-C11: 1.544
C11-C8: 1.545

angle: value (degrees)
N1-C2-C3: 178.1
C2-C3-C4: 110.5
C3-C4-Br5: 107.1
C3-C4-C6: 112.8
Br5-C4-C6: 110.8
C4-C6-C7: 115.1
C6-C7-C8: 113.1
C7-C8-C9: 118.6
C7-C8-C11: 119.0
C9-C8-C11: 88.0
C8-C9-C10: 88.2
C9-C10-C11: 88.2
C10-C11-C8: 88.3

N#CC[C@@H](Br)CCCO

bond: length (Å)
N1#C2: 1.156
C2-C3: 1.464
C3-C4: 1.531
C4-Br5: 1.960
C4-C6: 1.523
C6-C7: 1.531
C7-C8: 1.520
C8-O9: 1.419

angle: value (degrees)
N1-C2-C3: 178.6
C2-C3-C4: 112.7
C3-C4-Br5: 106.0
C3-C4-C6: 115.3
Br5-C4-C6: 107.7
C4-C6-C7: 116.4
C6-C7-C8: 114.6
C7-C8-O9: 113.7